Calculated isomers (isolated molecules, 298.15 K, ±1 kJ/mol)

C14H18S:

isomer	relative enthalpy (kJ/mol)
CS[C@H]1CCC=C[C@H]1c1ccc(C)cc1	4.3
CS[C@H]1CCC=C[C@@H]1c1ccc(C)cc1	0.0

C14H11NO2:

isomer	relative enthalpy (kJ/mol)
O=[N+]([O-])c1ccc([C@H]2C=CC3=CC=C[C@H]32)cc1	0.3
O=[N+]([O-])c1ccc([C@H]2C=CC3=CC=C[C@@H]32)cc1	0.0

C9H18N4O:

isomer	relative enthalpy (kJ/mol)
NC[C@]12CCC[C@]1(C(N)=O)NCNC2	39.9
NC[C@]12CCC[C@@]1(C(N)=O)NCNC2	0.0